Bond dissociation enthalpies (calculated, isolated molecules, 298.15 K, ±0.5 kcal/mol)

CNC(N)=O

| bond | radicals formed | bond dissociation enthalpy (kcal/mol) |
| --- | --- | --- |
| C-N | methyl radical ([CH3]) + [NH]C(N)=O | 90.3 |
| C-H | [CH2]NC(N)=O + hydrogen atom ([H]) | 93.9 |
| C-N | C[NH] + N[C]=O | 93.9 |
| C-N | CN[C]=O + amino radical ([NH2]) | 96.5 |
| N-H | C[N]C(N)=O + hydrogen atom ([H]) | 102.5 |
| N-H | CNC([NH])=O + hydrogen atom ([H]) | 107.2 |

COC(=O)NC(=O)NC1CO1

| bond | radicals formed | bond dissociation enthalpy (kcal/mol) |
| --- | --- | --- |
| C-O | methyl radical ([CH3]) + [O]C(=O)NC(=O)NC1CO1 | 91.8 |
| C-N | COC(=O)N[C]=O + [NH]C1CO1 | 98.6 |
| C-H | [CH2]OC(=O)NC(=O)NC1CO1 + hydrogen atom ([H]) | 100.2 |
| C-O | methoxy radical (C[O]) + O=[C]NC(=O)NC1CO1 | 102.0 |
| C-H | COC(=O)NC(=O)NC1[CH]O1 + hydrogen atom ([H]) | 102.9 |
| C-H | COC(=O)NC(=O)N[C]1CO1 + hydrogen atom ([H]) | 103.4 |
| C-N | COC([NH])=O + O=[C]NC1CO1 | 105.7 |
| C-N | COC(=O)NC([NH])=O + [CH]1CO1 | 107.0 |
| C-N | CO[C]=O + [NH]C(=O)NC1CO1 | 107.8 |
| N-H | COC(=O)NC(=O)[N]C1CO1 + hydrogen atom ([H]) | 111.1 |
| N-H | COC(=O)[N]C(=O)NC1CO1 + hydrogen atom ([H]) | 117.4 |

COC(=O)NC(=O)NCC(C)=O

| bond | radicals formed | bond dissociation enthalpy (kcal/mol) |
| --- | --- | --- |
| C-C | [CH2]NC(=O)NC(=O)OC + acetyl radical (C[C]=O) | 77.3 |
| C-H | COC(=O)NC(=O)N[CH]C(C)=O + hydrogen atom ([H]) | 81.9 |
| C-C | COC(=O)NC(=O)NC[C]=O + methyl radical ([CH3]) | 86.0 |
| C-O | methyl radical ([CH3]) + CC(=O)CNC(=O)NC([O])=O | 90.7 |
| C-N | COC(=O)NC([NH])=O + [CH2]C(C)=O | 94.0 |
| C-H | [CH2]C(=O)CNC(=O)NC(=O)OC + hydrogen atom ([H]) | 97.3 |
| C-H | [CH2]OC(=O)NC(=O)NCC(C)=O + hydrogen atom ([H]) | 99.9 |
| C-O | methoxy radical (C[O]) + CC(=O)CNC(=O)N[C]=O | 101.3 |
| C-N | COC(=O)N[C]=O + CC(=O)C[NH] | 102.2 |
| C-N | COC([NH])=O + CC(=O)CN[C]=O | 104.3 |
| C-N | CO[C]=O + CC(=O)CNC([NH])=O | 106.5 |
| N-H | COC(=O)NC(=O)[N]CC(C)=O + hydrogen atom ([H]) | 111.5 |
| N-H | COC(=O)[N]C(=O)NCC(C)=O + hydrogen atom ([H]) | 116.0 |

COC(=O)NC(=O)NOC(C)=O

| bond | radicals formed | bond dissociation enthalpy (kcal/mol) |
| --- | --- | --- |
| N-O | COC(=O)NC([NH])=O + CC([O])=O | 62.1 |
| C-O | COC(=O)NC(=O)N[O] + acetyl radical (C[C]=O) | 72.2 |
| C-N | COC(=O)N[C]=O + CC(=O)O[NH] | 83.3 |
| C-O | methyl radical ([CH3]) + CC(=O)ONC(=O)NC([O])=O | 91.7 |
| C-C | COC(=O)NC(=O)NO[C]=O + methyl radical ([CH3]) | 96.8 |
| C-H | [CH2]C(=O)ONC(=O)NC(=O)OC + hydrogen atom ([H]) | 99.1 |
| N-H | COC(=O)NC(=O)[N]OC(C)=O + hydrogen atom ([H]) | 99.5 |
| C-H | [CH2]OC(=O)NC(=O)NOC(C)=O + hydrogen atom ([H]) | 100.3 |
| C-O | methoxy radical (C[O]) + CC(=O)ONC(=O)N[C]=O | 102.3 |
| C-N | COC([NH])=O + CC(=O)ON[C]=O | 102.7 |
| C-N | CO[C]=O + CC(=O)ONC([NH])=O | 106.9 |
| N-H | COC(=O)[N]C(=O)NOC(C)=O + hydrogen atom ([H]) | 116.3 |